## Geometry of NC(=O)C/C=C/Br, C4H6BrNO (computed, isolated molecules, Å, at the energy minimum)

Rotational constants (GHz): 5.791, 0.533, 0.522

13
NC(=O)C/C=C/Br C4H6BrNO
N -0.27 1.33 1.78
C -0.94 0.52 0.93
O -1.91 -0.13 1.27
C -0.42 0.47 -0.49
C 0.02 -0.92 -0.82
C 1.23 -1.19 -1.30
Br 1.80 -2.93 -1.71
H -0.54 1.32 2.75
H 0.59 1.77 1.52
H -1.26 0.75 -1.14
H 0.39 1.18 -0.66
H -0.69 -1.72 -0.65
H 1.98 -0.44 -1.49